**Vibrations of COC(=O)CN(C)C, C5H11NO2, calculated (gas phase, harmonic)**

Vibrational wavenumbers, cm⁻¹: 38, 112, 154, 166, 171, 227, 241, 279, 356, 381, 412, 489, 583, 716, 856, 897, 991, 1026, 1078, 1109, 1124, 1185, 1189, 1200, 1215, 1236, 1339, 1365, 1395, 1443, 1451, 1475, 1479, 1488, 1497, 1499, 1509, 1521, 1535, 1797, 2998, 3002, 3044, 3065, 3077, 3079, 3091, 3112, 3114, 3146, 3180
Zero-point energy: 431.5 kJ/mol
Entropy at 298.15 K (vibrations below 60 cm^-1 counted as 60): 396.2 J/(mol K)
Rotational constants (GHz): 4.556, 1.121, 1.109